**Electron affinities of radicals (calculated, isolated molecules, 298.15 K, ±0.02 eV)**

{"radical": "[NH]NC1CCNC1", "anion": "[NH-]NC1CCNC1", "electron_affinity_ev": 0.214}
{"radical": "N[N]C1CCNC1", "anion": "N[N-]C1CCNC1", "electron_affinity_ev": 0.286}
{"radical": "NNC1CC[N]C1", "anion": "NNC1CC[N-]C1", "electron_affinity_ev": 0.935}
{"radical": "CCc1csc(C[NH])n1", "anion": "CCc1csc(C[NH-])n1", "electron_affinity_ev": 1.361}
{"radical": "[CH2]S(=O)N1CC1c1ccc(F)cc1", "anion": "[CH2-]S(=O)N1CC1c1ccc(F)cc1", "electron_affinity_ev": 2.111}
{"radical": "[NH]C1([N+](=O)[O-])CC1Br", "anion": "[NH-]C1([N+](=O)[O-])CC1Br", "electron_affinity_ev": 2.168}
{"radical": "C=CC([O])C(O)CN", "anion": "C=CC([O-])C(O)CN", "electron_affinity_ev": 2.718}
{"radical": "C=CC(O)C([O])CN", "anion": "C=CC(O)C([O-])CN", "electron_affinity_ev": 2.791}
{"radical": "[O]CNS(=O)(=O)CC=O", "anion": "O=CCS(=O)(=O)NC[O-]", "electron_affinity_ev": 3.395}
{"radical": "O=C[CH]S(=O)(=O)NCO", "anion": "O=C[CH-]S(=O)(=O)NCO", "electron_affinity_ev": 3.527}
{"radical": "O=CCS(=O)(=O)[N]CO", "anion": "O=CCS(=O)(=O)[N-]CO", "electron_affinity_ev": 3.774}